Enthalpies of isomers of C15H24N2O (calculated, isolated molecules, 298.15 K, from a machine-learned potential, ±0.8 kcal/mol):

isomer: enthalpy above the lowest of these (kcal/mol)
- C=C[C@@H](C)C(=O)[C@H]1[C@@H]2N[C@H]3NCC[C@H]3[C@H](CC)[C@@H]21: 13.9
- O=C(N[C@@H]1CC[C@@H]2CC[C@@H]21)[C@@H]1CCN[C@@H]2CC[C@@H]21: 0.0